Calculated conformers (gas phase, atoms numbered as in the SMILES, hydrogens last, from a machine-learned potential, ±0.4 kJ/mol):

**C#CCCOC(=O)COc1ccccc1**

| conformer | shape | energy above the lowest (kJ/mol) |
| --- | --- | --- |
| 1 | C2-C3-C4-O5 60°; C3-C4-O5-C6 82°; C4-O5-C6-O7 5°; O5-C6-C8-O9 31°; C6-C8-O9-C10 66° | 0.0 |
| 2 | C2-C3-C4-O5 -176°; C3-C4-O5-C6 -82°; C4-O5-C6-O7 1°; O5-C6-C8-O9 -170°; C6-C8-O9-C10 72° | 2.6 |
| 3 | C2-C3-C4-O5 174°; C3-C4-O5-C6 80°; C4-O5-C6-O7 0°; O5-C6-C8-O9 -176°; C6-C8-O9-C10 75° | 3.4 |
| 4 | C2-C3-C4-O5 58°; C3-C4-O5-C6 77°; C4-O5-C6-O7 3°; O5-C6-C8-O9 -172°; C6-C8-O9-C10 75° | 3.8 |
| 5 | C2-C3-C4-O5 -180°; C3-C4-O5-C6 176°; C4-O5-C6-O7 1°; O5-C6-C8-O9 -174°; C6-C8-O9-C10 75° | 4.4 |

**C#CCCOC(=O)CS(C)(=O)=O**

| conformer | shape | energy above the lowest (kJ/mol) |
| --- | --- | --- |
| 1 | C2-C3-C4-O5 176°; C3-C4-O5-C6 81°; C4-O5-C6-O7 5°; O5-C6-C8-S9 105°; C6-C8-S9-C10 73° | 0.0 |
| 2 | C2-C3-C4-O5 179°; C3-C4-O5-C6 176°; C4-O5-C6-O7 3°; O5-C6-C8-S9 106°; C6-C8-S9-C10 70° | 2.5 |
| 3 | C2-C3-C4-O5 175°; C3-C4-O5-C6 82°; C4-O5-C6-O7 -3°; O5-C6-C8-S9 -108°; C6-C8-S9-C10 -71° | 2.9 |
| 4 | C2-C3-C4-O5 -67°; C3-C4-O5-C6 174°; C4-O5-C6-O7 -3°; O5-C6-C8-S9 -108°; C6-C8-S9-C10 -71° | 3.3 |
| 5 | C2-C3-C4-O5 175°; C3-C4-O5-C6 79°; C4-O5-C6-O7 5°; O5-C6-C8-S9 65°; C6-C8-S9-C10 -84° | 6.2 |